Calculated positions (nm) and forces (kJ/mol/nm, ±9), one bond to hydrogen stretched or pressed. Atoms in the order of the SMILES, hydrogens last

molecule	bond	relaxed length (nm)	length (nm)	force on H, away from its neighbour (kJ/mol/nm)	energy above the relaxed shape (kJ/mol)
COCC[C@@H](CO)CCl	C8–H22	0.1086	0.0955	6250	35.8
CCC1=C[C@@H](CCO)C1	O8–H21	0.0960	0.1249	-5441	109.5
CC#C[C@H]1CC[C@@H](CCl)CC1	C10–H23	0.1093	0.1006	3505	14.1
CC(C)/C=C(/OC(F)(F)F)C1CC1	C4–H21	0.1085	0.0955	6341	36.4
C[S@@](=O)CC(=O)/C=C/C(C)(C)C	C12–H28	0.1089	0.0959	6126	35.1
CC(=O)OCSSCBr	C8–H15	0.1084	0.1408	-4374	97.0
CC#CC[C@@H](C=O)C(F)F	C6–H17	0.1101	0.1211	-2367	14.6

COCC[C@@H](CO)CCl:

atom x y z Fx Fy Fz
C1 0.0638 0.1023 0.2921 -25 8 -32
O2 0.0016 0.0432 0.1797 8 14 25
C3 0.0055 0.1293 0.0667 -31 -3 -10
C4 -0.0680 0.0668 -0.0501 -1 14 28
C5 0.0039 -0.0447 -0.1262 -87 51 38
C6 0.0154 -0.1765 -0.0489 -5 28 -12
O7 0.1107 -0.1732 0.0547 16 -13 -3
C8 -0.0694 -0.0752 -0.2561 -2652 4521 3006
Cl9 -0.0689 0.0631 -0.3697 -10 35 -15
H10 0.1685 0.1256 0.2712 12 -1 -2
H11 0.0582 0.0309 0.3736 -2 -11 19
H12 0.0120 0.1943 0.3206 9 -9 -1
H13 0.1096 0.1505 0.0402 20 1 -5
H14 -0.0425 0.2239 0.0936 2 0 3
H15 -0.0887 0.1475 -0.1206 5 -12 9
H16 -0.1649 0.0302 -0.0145 24 6 -13
H17 0.1053 -0.0123 -0.1511 4 1 -1
H18 0.0481 -0.2550 -0.1171 4 -22 -11
H19 -0.0835 -0.2048 -0.0108 -4 -4 2
H20 0.0792 -0.1084 0.1193 -6 12 5
H21 -0.1738 -0.0999 -0.2380 -42 69 55
H22 -0.0277 -0.1474 -0.3027 2759 -4685 -3084

CCC1=C[C@@H](CCO)C1:

atom x y z Fx Fy Fz
C1 -0.1192 -0.1509 0.2119 -2 -2 5
C2 -0.2002 -0.0761 0.1061 -5 10 -10
C3 -0.1138 -0.0229 -0.0026 -71 -150 57
C4 -0.0891 0.0988 -0.0538 28 140 18
C5 0.0091 0.0482 -0.1582 68 -7 -10
C6 0.1533 0.0972 -0.1535 36 -20 28
C7 0.2188 0.0935 -0.0162 -421 -53 58
O8 0.1666 0.1903 0.0736 -4901 -1015 990
C9 -0.0207 -0.0938 -0.0993 -2 -5 -11
H10 -0.1840 -0.1914 0.2895 5 7 -13
H11 -0.0644 -0.2337 0.1671 0 -5 2
H12 -0.0469 -0.0846 0.2590 14 5 12
H13 -0.2555 0.0062 0.1517 -2 -2 4
H14 -0.2740 -0.1440 0.0627 4 4 -5
H15 -0.1278 0.1975 -0.0318 -41 -4 -36
H16 -0.0285 0.0583 -0.2602 -17 8 2
H17 0.1579 0.1999 -0.1903 -5 9 5
H18 0.2129 0.0360 -0.2217 -9 -13 -24
H19 0.2117 -0.0065 0.0275 30 -41 -23
H20 0.3246 0.1170 -0.0262 71 68 30
H21 0.0468 0.1609 0.0932 5237 1050 -1090
H22 0.0650 -0.1446 -0.0550 -12 10 -4
H23 -0.0701 -0.1619 -0.1687 -3 5 15

CC#C[C@H]1CC[C@@H](CCl)CC1:

atom x y z Fx Fy Fz
C1 0.2479 -0.3860 0.0395 27 -12 6
C2 0.1805 -0.2573 0.0537 -46 80 11
C3 0.1248 -0.1508 0.0664 32 -58 -9
C4 0.0549 -0.0227 0.0770 -13 -18 4
C5 0.1016 0.0750 -0.0315 -13 -8 -33
C6 0.0275 0.2080 -0.0213 5 -9 -7
C7 -0.1248 0.1917 -0.0263 -32 -48 -85
C8 -0.1679 0.1522 -0.1667 -7 21 13
Cl9 -0.3462 0.1517 -0.1840 12 -1 3
C10 -0.1701 0.0917 0.0802 -621 -1293 -2952
C11 -0.0971 -0.0417 0.0700 -21 -48 -70
H12 0.3040 -0.3901 -0.0537 -2 -2 5
H13 0.1757 -0.4674 0.0393 -1 -3 1
H14 0.3174 -0.4025 0.1217 -10 1 -11
H15 0.0787 0.0215 0.1744 9 9 8
H16 0.0852 0.0288 -0.1292 2 11 25
H17 0.2090 0.0910 -0.0224 19 5 2
H18 0.0534 0.2556 0.0737 5 5 4
H19 0.0607 0.2756 -0.1004 1 2 4
H20 -0.1708 0.2885 -0.0051 -3 3 6
H21 -0.1348 0.0526 -0.1943 5 1 -1
H22 -0.1306 0.2234 -0.2399 -1 5 -9
H23 -0.1519 0.1320 0.1706 640 1401 3148
H24 -0.2778 0.0764 0.0734 -1 -30 -67
H25 -0.1217 -0.0922 -0.0237 9 -17 4
H26 -0.1291 -0.1083 0.1502 1 4 1

CC(C)/C=C(/OC(F)(F)F)C1CC1:

atom x y z Fx Fy Fz
C1 -0.1359 -0.2270 -0.0687 15 -12 8
C2 -0.0486 -0.1525 0.0320 -86 86 93
C3 0.0263 -0.2512 0.1214 9 9 -8
C4 0.0500 -0.0649 -0.0389 -4144 2882 3368
C5 0.0561 0.0678 -0.0324 -156 46 118
O6 0.1584 0.1320 -0.1070 16 -21 -4
C7 0.2739 0.1519 -0.0422 4 21 -15
F8 0.3379 0.0381 -0.0139 -3 -21 -1
F9 0.3525 0.2249 -0.1195 -16 -12 14
F10 0.2576 0.2163 0.0740 4 5 -5
C11 -0.0342 0.1617 0.0377 26 -4 -1
C12 -0.1082 0.2634 -0.0449 -12 32 -1
C13 -0.1832 0.1509 0.0197 4 3 17
H14 -0.2066 -0.2922 -0.0173 9 3 -13
H15 -0.1921 -0.1580 -0.1315 -4 1 -3
H16 -0.0742 -0.2890 -0.1340 -11 -2 -1
H17 -0.1122 -0.0903 0.0950 -13 -21 -1
H18 0.0919 -0.3146 0.0617 10 -11 1
H19 -0.0438 -0.3158 0.1743 -3 -2 -1
H20 0.0875 -0.1992 0.1950 -6 -5 -5
H21 0.1157 -0.1091 -0.0923 4356 -2954 -3536
H22 0.0005 0.1962 0.1342 -4 -2 -8
H23 -0.1189 0.3627 -0.0039 4 -15 -10
H24 -0.0940 0.2591 -0.1519 1 -1 8
H25 -0.2198 0.0724 -0.0447 -4 -4 -1
H26 -0.2454 0.1728 0.1052 2 0 -13

C[S@@](=O)CC(=O)/C=C/C(C)(C)C:

atom x y z Fx Fy Fz
C1 -0.2384 -0.2198 0.1887 32 6 -10
S2 -0.0826 -0.1685 0.2615 -14 -10 6
O3 0.0241 -0.2053 0.1654 0 -2 -7
C4 -0.1097 0.0122 0.2532 -34 10 -5
C5 -0.1749 0.0633 0.1264 7 -8 25
O6 -0.2952 0.0835 0.1266 -10 1 -3
C7 -0.0950 0.0843 0.0052 14 3 -13
C8 0.0336 0.0483 -0.0062 -6 -7 -7
C9 0.1188 0.0581 -0.1294 -59 65 -102
C10 0.2438 0.1394 -0.0941 -10 -14 -36
C11 0.0463 0.1234 -0.2463 -4 -3 -4
C12 0.1608 -0.0845 -0.1672 -2672 2612 -4476
H13 -0.2415 -0.1885 0.0846 -1 -2 4
H14 -0.2406 -0.3283 0.1956 -1 -3 4
H15 -0.3207 -0.1758 0.2445 -18 4 6
H16 -0.0112 0.0547 0.2715 20 6 4
H17 -0.1758 0.0352 0.3366 13 -7 -7
H18 -0.1503 0.1271 -0.0773 5 -2 0
H19 0.0831 0.0023 0.0786 3 -5 6
H20 0.2175 0.2418 -0.0673 0 3 10
H21 0.2972 0.0945 -0.0104 18 -5 20
H22 0.3114 0.1427 -0.1797 -4 2 12
H23 0.1126 0.1285 -0.3327 4 -1 11
H24 -0.0419 0.0662 -0.2752 8 3 7
H25 0.0149 0.2249 -0.2219 -7 23 2
H26 0.0738 -0.1443 -0.1943 -28 50 -85
H27 0.2291 -0.0817 -0.2522 -61 35 -58
H28 0.2046 -0.1280 -0.0938 2807 -2754 4697

CC(=O)OCSSCBr:

atom x y z Fx Fy Fz
C1 0.2572 0.2088 0.0434 -26 -8 -9
C2 0.1964 0.0727 0.0577 10 30 2
O3 0.2560 -0.0316 0.0612 9 -17 -2
O4 0.0614 0.0809 0.0662 -1 5 8
C5 -0.0050 -0.0443 0.0754 -11 -5 -5
S6 -0.0118 -0.1323 -0.0826 -6 46 -9
S7 -0.1722 -0.0462 -0.1733 -44 -241 53
C8 -0.3049 -0.1585 -0.1315 1191 -3683 -452
Br9 -0.3660 -0.1493 0.0536 72 -50 -135
H10 0.2238 0.2531 -0.0502 6 -7 5
H11 0.3652 0.2001 0.0441 12 1 0
H12 0.2235 0.2731 0.1243 1 3 4
H13 -0.1057 -0.0232 0.1091 1 -2 -2
H14 0.0474 -0.1104 0.1442 3 -4 -1
H15 -0.2663 -0.2922 -0.1530 -1241 4154 587
H16 -0.3901 -0.1318 -0.1935 21 -223 -47

CC#CC[C@@H](C=O)C(F)F:

atom x y z Fx Fy Fz
C1 -0.0611 0.0428 -0.3481 -11 34 13
C2 -0.0081 0.0026 -0.2181 -12 11 -38
C3 0.0376 -0.0318 -0.1119 11 -11 46
C4 0.0895 -0.0718 0.0188 29 -33 0
C5 -0.0093 -0.0412 0.1313 -67 54 69
C6 0.0382 -0.0964 0.2642 -809 423 1801
O7 0.1292 -0.1749 0.2738 -295 250 40
C8 -0.0366 0.1071 0.1431 -56 19 42
F9 0.0743 0.1708 0.1890 23 5 2
F10 -0.1355 0.1291 0.2341 19 3 -41
H11 0.0149 0.0949 -0.4060 2 -5 1
H12 -0.0937 -0.0440 -0.4049 -4 -12 -7
H13 -0.1462 0.1096 -0.3362 14 -16 0
H14 0.1839 -0.0210 0.0392 -5 2 -1
H15 0.1112 -0.1785 0.0201 -5 14 -6
H16 -0.1057 -0.0880 0.1095 0 -7 11
H17 -0.0225 -0.0587 0.3620 1165 -721 -1931
H18 -0.0657 0.1530 0.0489 2 -9 -1